Calculated conformers (isolated molecules, atoms numbered as in the SMILES, hydrogens last, machine-learned potential, ±0.004 eV):

NS(=O)(=O)[C@@H]1CCC[C@H]2CCOCC[C@@H]21:

{"conformer": "1", "shape": "H16-N1-S2-O3 0°; N1-S2-C5-C6 -152°; S2 on C5 axial; C10 on C9 equatorial; C14 on C15 equatorial", "relative_energy_ev": 0.000}
{"conformer": "2", "shape": "H16-N1-S2-O3 -8°; N1-S2-C5-C6 -46°; S2 on C5 axial; C10 on C9 equatorial; C14 on C15 equatorial", "relative_energy_ev": 0.002}
{"conformer": "3", "shape": "H16-N1-S2-O3 122°; N1-S2-C5-C6 -43°; S2 on C5 axial; C10 on C9 equatorial; C14 on C15 equatorial", "relative_energy_ev": 0.045}
{"conformer": "4", "shape": "H16-N1-S2-O3 -125°; N1-S2-C5-C6 86°; S2 on C5 axial; C10 on C9 equatorial; C14 on C15 equatorial", "relative_energy_ev": 0.077}
{"conformer": "5", "shape": "H16-N1-S2-O3 134°; N1-S2-C5-C6 -70°", "relative_energy_ev": 0.104}

NS(=O)(=O)[C@@H]1CCC[C@@H]2COCNCC[C@H]21:

{"conformer": "1", "shape": "H17-N1-S2-O3 -136°; N1-S2-C5-C6 -52°; S2 on C5 equatorial; C10 on C9 equatorial; C15 on C16 equatorial", "relative_energy_ev": 0.000}
{"conformer": "2", "shape": "H17-N1-S2-O3 -138°; N1-S2-C5-C6 -42°; S2 on C5 equatorial; C10 on C9 equatorial; C15 on C16 equatorial", "relative_energy_ev": 0.016}
{"conformer": "3", "shape": "H17-N1-S2-O3 0°; N1-S2-C5-C6 65°; S2 on C5 equatorial; C10 on C9 equatorial; C15 on C16 equatorial", "relative_energy_ev": 0.033}
{"conformer": "4", "shape": "H17-N1-S2-O3 -125°; N1-S2-C5-C6 -158°; S2 on C5 equatorial; C10 on C9 equatorial; C15 on C16 equatorial", "relative_energy_ev": 0.054}
{"conformer": "5", "shape": "H17-N1-S2-O3 -8°; N1-S2-C5-C6 -151°; S2 on C5 equatorial; C10 on C9 equatorial; C15 on C16 equatorial", "relative_energy_ev": 0.057}

NS(=O)(=O)[C@@H]1CCC[C@H]2COCNCC[C@H]21:

{"conformer": "1", "shape": "H17-N1-S2-O3 0°; N1-S2-C5-C6 -171°; S2 on C5 axial; C10 on C9 equatorial; C15 on C16 axial", "relative_energy_ev": 0.000}
{"conformer": "2", "shape": "H17-N1-S2-O3 -2°; N1-S2-C5-C6 -61°; S2 on C5 axial; C10 on C9 equatorial; C15 on C16 axial", "relative_energy_ev": 0.023}
{"conformer": "3", "shape": "H17-N1-S2-O3 -136°; N1-S2-C5-C6 -171°", "relative_energy_ev": 0.080}
{"conformer": "4", "shape": "H17-N1-S2-O3 -5°; N1-S2-C5-C6 70°; S2 on C5 axial; C10 on C9 equatorial; C15 on C16 axial", "relative_energy_ev": 0.083}

NS(=O)(=O)[C@@H]1CCC[C@@H]2NCC[C@@H](NCC3CCCC3)[C@@H]2C1:

{"conformer": "1", "shape": "H23-N1-S2-O3 -6°; N1-S2-C5-C6 -175°; C12-C13-N14-C15 69°; C13-N14-C15-C16 174°; N14-C15-C16-C17 -65°; C8 on C9 axial; N14 on C13 equatorial; C22 on C21 equatorial", "relative_energy_ev": 0.000}
{"conformer": "2", "shape": "H23-N1-S2-O3 -6°; N1-S2-C5-C6 -174°; C12-C13-N14-C15 -66°; C13-N14-C15-C16 -171°; N14-C15-C16-C17 -61°; C8 on C9 axial; N14 on C13 equatorial; C22 on C21 equatorial", "relative_energy_ev": 0.007}
{"conformer": "3", "shape": "H23-N1-S2-O3 -2°; N1-S2-C5-C6 65°; C12-C13-N14-C15 61°; C13-N14-C15-C16 -177°; N14-C15-C16-C17 -178°; C8 on C9 axial; N14 on C13 equatorial; C22 on C21 equatorial", "relative_energy_ev": 0.011}
{"conformer": "4", "shape": "H23-N1-S2-O3 -5°; N1-S2-C5-C6 -175°; C12-C13-N14-C15 73°; C13-N14-C15-C16 180°; N14-C15-C16-C17 62°; C8 on C9 axial; N14 on C13 equatorial; C22 on C21 equatorial", "relative_energy_ev": 0.026}
{"conformer": "5", "shape": "H23-N1-S2-O3 -49°; N1-S2-C5-C6 67°; C12-C13-N14-C15 -67°; C13-N14-C15-C16 -174°; N14-C15-C16-C17 179°; C8 on C9 axial; N14 on C13 equatorial; C22 on C21 equatorial", "relative_energy_ev": 0.035}

NS(=O)(=O)[C@@H]1CCC[C@@H]2NCC[C@@H](NCC3CCCC3)[C@H]2C1:

{"conformer": "1", "shape": "H23-N1-S2-O3 126°; N1-S2-C5-C6 -59°; C12-C13-N14-C15 -64°; C13-N14-C15-C16 -53°; N14-C15-C16-C17 -174°; C8 on C9 equatorial; N14 on C13 axial; C22 on C21 equatorial", "relative_energy_ev": 0.000}
{"conformer": "2", "shape": "H23-N1-S2-O3 2°; N1-S2-C5-C6 -56°; C12-C13-N14-C15 -69°; C13-N14-C15-C16 -171°; N14-C15-C16-C17 -53°; C8 on C9 equatorial; N14 on C13 axial; C22 on C21 equatorial", "relative_energy_ev": 0.019}
{"conformer": "3", "shape": "H23-N1-S2-O3 126°; N1-S2-C5-C6 -58°; C12-C13-N14-C15 -68°; C13-N14-C15-C16 107°; N14-C15-C16-C17 61°; C8 on C9 equatorial; N14 on C13 axial; C22 on C21 equatorial", "relative_energy_ev": 0.068}
{"conformer": "4", "shape": "H23-N1-S2-O3 4°; N1-S2-C5-C6 65°; C12-C13-N14-C15 -109°; C13-N14-C15-C16 71°; N14-C15-C16-C17 63°; C8 on C9 equatorial; N14 on C13 axial; C22 on C21 equatorial", "relative_energy_ev": 0.082}
{"conformer": "5", "shape": "H23-N1-S2-O3 2°; N1-S2-C5-C6 -176°; C12-C13-N14-C15 -75°; C13-N14-C15-C16 178°; N14-C15-C16-C17 -64°; hydrogen bond N14-H···N10 2.28 Å", "relative_energy_ev": 0.128}

NS(=O)(=O)[C@@H]1CCC[C@@H]2NCC[C@H](NCC3CCCC3)[C@@H]2C1:

{"conformer": "1", "shape": "H23-N1-S2-O3 -134°; N1-S2-C5-C6 62°; C12-C13-N14-C15 -173°; C13-N14-C15-C16 -179°; N14-C15-C16-C17 -63°; C8 on C9 equatorial; N14 on C13 equatorial; C22 on C21 axial", "relative_energy_ev": 0.000}
{"conformer": "2", "shape": "H23-N1-S2-O3 -6°; N1-S2-C5-C6 -172°; C12-C13-N14-C15 -176°; C13-N14-C15-C16 -65°; N14-C15-C16-C17 -56°; C8 on C9 equatorial; N14 on C13 equatorial; C22 on C21 axial", "relative_energy_ev": 0.024}
{"conformer": "3", "shape": "H23-N1-S2-O3 124°; N1-S2-C5-C6 61°; C12-C13-N14-C15 -174°; C13-N14-C15-C16 -175°; N14-C15-C16-C17 -177°; C8 on C9 equatorial; N14 on C13 equatorial; C22 on C21 axial", "relative_energy_ev": 0.032}
{"conformer": "4", "shape": "H23-N1-S2-O3 125°; N1-S2-C5-C6 -56°; C12-C13-N14-C15 76°; C13-N14-C15-C16 175°; N14-C15-C16-C17 -63°; C8 on C9 equatorial; N14 on C13 equatorial; C22 on C21 axial", "relative_energy_ev": 0.055}
{"conformer": "5", "shape": "H23-N1-S2-O3 -121°; N1-S2-C5-C6 -176°; C12-C13-N14-C15 60°; C13-N14-C15-C16 54°; N14-C15-C16-C17 176°; C8 on C9 equatorial; N14 on C13 equatorial; C22 on C21 axial", "relative_energy_ev": 0.073}